## Computed heats of reaction (isolated molecules, 298.15 K, from a machine-learned potential, ±0.7 kcal/mol)

reaction: type | heat of reaction (kcal/mol)
OCCC=CC=CB(O)O + 1,3-butadiene (C=CC=C) → OCCC1CC=CCC1C=CB(O)O: Diels-Alder reaction with 1,3-butadiene | -34.2
OCCC=CC=CB(O)O + ethylene (C=C) → OCCC1C=CC(B(O)O)CC1: Diels-Alder reaction with ethylene | -35.1